Geometry and vibrations (calculated, isolated molecules, Å, at the energy minimum)

CO/N=C(/NN)c1nnc(OC(C)=O)o1, C6H9N5O4

Frequencies (harmonic, cm-1): 20, 40, 58, 68, 90, 103, 119, 126, 166, 181, 220, 237, 274, 319, 326, 366, 383, 402, 500, 563, 594, 602, 615, 666, 685, 752, 770, 820, 892, 976, 987, 1001, 1019, 1039, 1072, 1095, 1113, 1175, 1186, 1208, 1227, 1268, 1341, 1363, 1412, 1444, 1468, 1480, 1485, 1489, 1518, 1523, 1550, 1638, 1691, 1706, 1866, 3037, 3071, 3112, 3148, 3155, 3190, 3449, 3542, 3598
Zero-point energy: 110.9 kcal/mol
Entropy at 298.15 K (vibrations below 60 cm^-1 counted as 60): 527.5 J/(mol K)
Rotational constants (GHz): 1.066, 0.336, 0.280

24
C6H9N5O4
C -1.50 0.93 -3.05
O -0.81 0.79 -1.82
N 0.46 1.34 -1.99
C 1.16 1.28 -0.91
N 2.46 1.76 -0.91
N 2.86 2.60 -1.97
C 0.75 0.77 0.40
N 1.31 1.11 1.52
N 0.67 0.38 2.52
C -0.20 -0.34 1.90
O -1.10 -1.17 2.43
C -0.78 -2.53 2.31
C -1.85 -3.34 2.96
O 0.21 -2.89 1.77
O -0.22 -0.16 0.56
H -2.48 0.50 -2.88
H -1.59 1.98 -3.32
H -0.98 0.39 -3.84
H 2.79 2.06 -0.01
H 2.05 3.13 -2.28
H 3.11 2.00 -2.75
H -1.64 -4.39 2.79
H -1.86 -3.13 4.03
H -2.82 -3.07 2.56

CO/N=C(\NN)c1nnc(OC(C)=O)o1, C6H9N5O4

Frequencies (harmonic, cm-1): 26, 44, 57, 73, 96, 102, 116, 130, 139, 191, 203, 257, 285, 303, 346, 389, 404, 418, 457, 544, 596, 602, 650, 663, 692, 745, 786, 821, 893, 935, 990, 995, 1007, 1030, 1072, 1092, 1115, 1186, 1202, 1212, 1227, 1248, 1352, 1362, 1413, 1453, 1471, 1479, 1480, 1485, 1490, 1518, 1602, 1641, 1673, 1704, 1865, 3045, 3071, 3125, 3147, 3158, 3191, 3474, 3576, 3634
Zero-point energy: 111.1 kcal/mol
Entropy at 298.15 K (vibrations below 60 cm^-1 counted as 60): 527.2 J/(mol K)
Rotational constants (GHz): 1.055, 0.316, 0.265

24
C6H9N5O4
C -3.30 -0.58 2.65
O -3.14 -0.69 1.25
N -1.78 -0.60 0.96
C -1.61 -0.69 -0.32
N -2.60 -0.93 -1.24
N -2.54 -0.47 -2.57
C -0.22 -0.63 -0.78
N 0.26 -1.00 -1.93
N 1.64 -0.79 -1.86
C 1.84 -0.32 -0.68
O 3.01 -0.01 -0.12
C 3.30 1.36 -0.09
C 4.63 1.58 0.55
O 2.55 2.17 -0.52
O 0.74 -0.19 0.07
H -2.92 0.38 3.00
H -2.77 -1.39 3.16
H -4.37 -0.65 2.84
H -3.52 -0.88 -0.84
H -1.84 -1.02 -3.05
H -2.23 0.49 -2.59
H 5.39 1.04 -0.02
H 4.85 2.64 0.57
H 4.62 1.17 1.56